**Conformers, calculated (isolated molecules, atoms numbered as in the SMILES, hydrogens last, ±0.4 kJ/mol)**

**C#C[C@H]1CC[C@](C=C)(C(=O)[C@@H](C)C2(F)CCCCC2)NC1**

conformer,shape,ΔE (kJ/mol)
1,C5-C6-C7-C8 147°; C5-C6-C9-O10 -106°; C6-C9-C11-C12 112°; C9-C11-C13-F14 47°; C2 on C3 equatorial; C7 on C6 axial; C9 on C6 equatorial; C11 on C13 equatorial; F14 on C13 axial,0.00
2,C5-C6-C7-C8 -19°; C5-C6-C9-O10 -139°; C6-C9-C11-C12 121°; C9-C11-C13-F14 47°; C2 on C3 equatorial; C7 on C6 axial; C9 on C6 equatorial; C11 on C13 equatorial; F14 on C13 axial,4.57
3,C5-C6-C7-C8 -47°; C5-C6-C9-O10 34°; C6-C9-C11-C12 -35°; C9-C11-C13-F14 -65°; C2 on C3 equatorial; C7 on C6 axial; C9 on C6 equatorial; C11 on C13 equatorial; F14 on C13 axial,19.34
4,C5-C6-C7-C8 -33°; C5-C6-C9-O10 50°; C6-C9-C11-C12 149°; C9-C11-C13-F14 68°,24.87
5,C5-C6-C7-C8 -12°; C5-C6-C9-O10 -74°; C6-C9-C11-C12 129°; C9-C11-C13-F14 51°; C2 on C3 equatorial; C7 on C6 axial; C9 on C6 equatorial; C11 on C13 equatorial; F14 on C13 axial,25.93

**C#C[C@H]1CC[C@@](C=C)(C(=O)[C@H](C)C2(F)CCCCC2)NC1**

conformer,shape,ΔE (kJ/mol)
1,C5-C6-C7-C8 17°; C5-C6-C9-O10 -34°; C6-C9-C11-C12 -129°; C9-C11-C13-F14 -53°; C2 on C3 equatorial; C7 on C6 equatorial; C9 on C6 axial; C11 on C13 equatorial; F14 on C13 axial,0.00
2,C5-C6-C7-C8 10°; C5-C6-C9-O10 109°; C6-C9-C11-C12 -101°; C9-C11-C13-F14 -170°; C2 on C3 equatorial; C7 on C6 equatorial; C9 on C6 axial; C11 on C13 equatorial; F14 on C13 axial,6.04
3,C5-C6-C7-C8 -147°; C5-C6-C9-O10 107°; C6-C9-C11-C12 -114°; C9-C11-C13-F14 -45°,14.35
4,C5-C6-C7-C8 -144°; C5-C6-C9-O10 -21°; C6-C9-C11-C12 -100°; C9-C11-C13-F14 -169°,15.50
5,C5-C6-C7-C8 -126°; C5-C6-C9-O10 -23°; C6-C9-C11-C12 27°; C9-C11-C13-F14 89°; C2 on C3 equatorial; C7 on C6 equatorial; C9 on C6 axial; C11 on C13 equatorial; F14 on C13 axial,18.01

**C#C[C@H]1CC[C@@](C=C)(C(=O)[C@@H](C)C2(F)CCCCC2)NC1**

conformer,shape,ΔE (kJ/mol)
1,C5-C6-C7-C8 -114°; C5-C6-C9-O10 4°; C6-C9-C11-C12 119°; C9-C11-C13-F14 52°,0.00
2,C5-C6-C7-C8 -118°; C5-C6-C9-O10 130°; C6-C9-C11-C12 101°; C9-C11-C13-F14 167°,9.01
3,C5-C6-C7-C8 -112°; C5-C6-C9-O10 -112°; C6-C9-C11-C12 114°; C9-C11-C13-F14 47°,9.08
4,C5-C6-C7-C8 -116°; C5-C6-C9-O10 -35°; C6-C9-C11-C12 121°; C9-C11-C13-F14 170°,9.37
5,C5-C6-C7-C8 2°; C5-C6-C9-O10 108°; C6-C9-C11-C12 119°; C9-C11-C13-F14 45°,16.60